**Computed reaction thermochemistry (isolated molecules, 298.15 K, machine-learned potential, ±0.5 kcal/mol)**

{"reaction": "Cc1cocc1Br + chlorine (ClCl) → Cc1c(Br)coc1Cl + hydrogen chloride (Cl)", "type": "chlorination of the aromatic ring", "heat_of_reaction_kcal_per_mol": -27.0}
{"reaction": "Cc1cocc1Br + chlorine (ClCl) → Cc1coc(Cl)c1Br + hydrogen chloride (Cl)", "type": "chlorination of the aromatic ring", "heat_of_reaction_kcal_per_mol": -26.3}
{"reaction": "Cc1cocc1Br + hydrogen chloride (Cl) → Cc1cocc1Cl + hydrogen bromide (Br)", "type": "exchange of bromine for chlorine", "heat_of_reaction_kcal_per_mol": 1.6}
{"reaction": "Cc1cocc1Br + nitric acid (O[N+](=O)[O-]) → Cc1c(Br)coc1[N+](=O)[O-] + water (O)", "type": "nitration of the aromatic ring with nitric acid", "heat_of_reaction_kcal_per_mol": -25.2}
{"reaction": "C=CC1CC1S + hydrogen chloride (Cl) → SC1CC1CCCl", "type": "addition of hydrogen chloride to the C=C bond", "heat_of_reaction_kcal_per_mol": -14.5}
{"reaction": "C=CC1CC1S + hydrogen bromide (Br) → SC1CC1CCBr", "type": "addition of hydrogen bromide to the C=C bond", "heat_of_reaction_kcal_per_mol": -17.0}
{"reaction": "C=CC1CC1S + hydrogen bromide (Br) → CC(Br)C1CC1S", "type": "addition of hydrogen bromide to the C=C bond", "heat_of_reaction_kcal_per_mol": -19.4}
{"reaction": "C=CC1CC1S + chlorine (ClCl) → C=CC1C(S)C1Cl + hydrogen chloride (Cl)", "type": "chlorination of a saturated carbon", "heat_of_reaction_kcal_per_mol": -27.4}